## Heats of reaction, calculated (isolated molecules, 298.15 K, ±0.6 kcal/mol)

reaction	heat of reaction (kcal/mol)
NCC=CC(N)=O + C = CC=CCN + NC=O	9.4
NCC=CC(N)=O + O = NCC(O)CC(N)=O	-14.0
NCC=CC(N)=O + Br = NCCC(Br)C(N)=O	-15.7
NCC=CC(N)=O + O = N + NCC=CC(=O)O	0.7
NCC=CCC(F)(F)F + BrBr = NCC(Br)C(Br)CC(F)(F)F	-27.2
NCC=CCC(F)(F)F + Cl = NCCC(Cl)CC(F)(F)F	-13.6
NCC=CCC(F)(F)F + ClCl = NCC=CC(Cl)C(F)(F)F + Cl	-24.9
NCC=CCC(F)(F)F + Cl = NCC(Cl)CCC(F)(F)F	-17.1
NCC=CCC(N)=O + C = C=CCN + CCC(N)=O	6.2
NCC=CCC(N)=O + Br = NCC(Br)CCC(N)=O	-18.8
NCC=CCC(N)=O + ClCl = NC(=O)CC=CC(N)Cl + Cl	-32.8
NCC=CCC(N)=O + O = NCCC(O)CC(N)=O	-14.8
NCC=CCCO + Br = NCC(Br)CCCO	-17.6
NCC=CCCO + C=CC=C = NCC1CC=CCC1CCO	-36.2
NCC=CCCO = C=CC=CCN + O	5.8
NCC=CCCO + Br = NCCC(Br)CCO	-16.2